Bond dissociation enthalpy by substituent (calculated, gas phase, 298.15 K, ±0.5 kcal/mol):

substituent	molecule	product	bond dissociation enthalpy (kcal/mol)
vinyl	C=CCOCOC(C)=O	[CH2]C=C + CC(=O)OC[O]	69.0
ethynyl	C#CCOCOC(C)=O	C#C[CH2] + CC(=O)OC[O]	70.7
cyano	CC(=O)OCOCC#N	CC(=O)OC[O] + [CH2]C#N	74.4
carboxy	CC(=O)OCOCC(=O)O	CC(=O)OC[O] + [CH2]C(=O)O	79.1
amino	CC(=O)OCOCN	CC(=O)OC[O] + [CH2]N	82.4
acetamido	CC(=O)NCOCOC(C)=O	[CH2]NC(C)=O + CC(=O)OC[O]	83.2
nitro	CC(=O)OCOC[N+](=O)[O-]	CC(=O)OC[O] + [CH2][N+](=O)[O-]	85.9
fluoro	CC(=O)OCOCF	CC(=O)OC[O] + [CH2]F	92.4